Binding of pairs of molecules (calculated, gas phase, best geometry found, against the relaxed molecules far apart, ±0.1 kcal/mol):

pair: binding energy (kcal/mol), closest contact
- C#CF with methanethiol (CS): 2.6, H···H 2.60 Å
- C=C[C@@H](F)CC with formaldehyde (C=O): 3.3, H···O 2.77 Å
- CC(=S)OCO with uracil (O=c1cc[nH]c(=O)[nH]1): 4.7, H···O 1.78 Å
- O=C(O)CCP with hydrogen bromide (Br): 4.8, O···H 1.95 Å
- pyridine (c1ccncc1) with nitromethane (C[N+](=O)[O-]): 5.4, N···H 2.32 Å
- O=C1CC[C@@H]1S with methanol (CO): 6.0, H···H 2.55 Å
- COCC=C=O with c1cnc[nH]1: 6.3, O···H 1.92 Å
- ammonia (N) with indole (c1ccc2[nH]ccc2c1): 7.2, N···H 2.03 Å
- C[C@@H](Br)C(=O)O with hydrogen fluoride (F): 11.2, O···H 1.66 Å
- CSC(C)(O)O with formamide (NC=O): 13.0, H···O 1.81 Å
- trimethylamine (CN(C)C) with bromine (BrBr): 13.8, N···Br 2.36 Å
- bromide ([Br-]) with dimethyl sulfone (CS(C)(=O)=O): 18.5, Br···H 2.67 Å

10
C#CF and CS, binding energy 2.6 kcal/mol
C 1.690 -0.090 -0.997
C 1.953 -0.571 -2.062
F 2.238 -1.082 -3.198
H 1.446 0.334 -0.052
C -1.396 -0.216 0.941
S -0.401 0.983 1.864
H -2.451 0.030 1.002
H -1.232 -1.177 1.420
H -1.075 -0.279 -0.094
H -0.772 2.066 1.176

19
C=C[C@@H](F)CC and C=O, binding energy 3.3 kcal/mol
C -1.418 2.193 -0.590
C -0.570 1.410 -1.251
C 0.569 0.672 -0.627
F 0.581 0.914 0.750
C 0.500 -0.824 -0.865
C 1.664 -1.572 -0.234
H -2.226 2.691 -1.103
H -1.314 2.357 0.472
H -0.678 1.263 -2.319
H 1.519 1.061 -1.006
H 0.489 -0.979 -1.946
H -0.449 -1.197 -0.477
H 2.617 -1.198 -0.609
H 1.655 -1.459 0.847
H 1.605 -2.634 -0.460
C -1.139 -0.663 2.357
O -0.934 -1.836 2.171
H -0.632 -0.106 3.158
H -1.842 -0.093 1.732

24
CC(=S)OCO and O=c1cc[nH]c(=O)[nH]1, binding energy 4.7 kcal/mol
C 1.929 -2.717 -1.940
C 0.973 -2.424 -0.824
S 1.215 -2.900 0.718
O -0.147 -1.752 -1.118
C -0.264 -1.066 -2.388
O 0.594 -0.001 -2.474
H 1.441 -3.340 -2.692
H 2.787 -3.245 -1.545
H 2.245 -1.791 -2.420
H -1.312 -0.774 -2.403
H -0.044 -1.758 -3.196
H 0.252 0.709 -1.899
O -0.507 1.869 -0.778
C -0.627 1.757 0.436
C -0.372 0.563 1.211
C -0.550 0.599 2.543
N -0.966 1.733 3.191
C -1.238 2.920 2.545
O -1.606 3.920 3.115
N -1.046 2.851 1.178
H -0.060 -0.340 0.714
H -0.377 -0.263 3.168
H -1.093 1.748 4.187
H -1.230 3.702 0.669